# Calculated reaction enthalpies from bond strengths (gas phase, 298.15 K, bond dissociation enthalpies in kcal/mol, ±0.6 kcal/mol)

CC(=O)C1CC(N(C)C)OC1=O + hydrogen bromide, Br → CC(=O)Br + CN(C)C1CCC(=O)O1; broken C-C in CC(=O)C1CC(N(C)C)OC1=O 78.0, Br-H in hydrogen bromide, Br 87.2; formed C-Br in CC(=O)Br 69.3, C-H in CN(C)C1CCC(=O)O1 94.5; ΔH 165.2 - 163.8 = 1.4 kcal/mol